Conformers, computed (isolated molecules, atoms numbered as in the SMILES, hydrogens last, ±0.4 kJ/mol)

C[C@H]([C@H]1C[C@]2(CC(=O)c3ccccc3)CCC[C@@H]12)[C@H]1CNCS1

{"conformer": "1", "shape": "C1-C2-C3-C4 74°; C4-C5-C6-C7 -73°; C5-C6-C7-O8 -1°; C6-C7-C9-C10 0°; C1-C2-C19-C20 -54°", "relative_energy_kj_per_mol": 0.00}
{"conformer": "2", "shape": "C1-C2-C3-C4 74°; C4-C5-C6-C7 -70°; C5-C6-C7-O8 -3°; C6-C7-C9-C10 -180°; C1-C2-C19-C20 80°", "relative_energy_kj_per_mol": 1.18}
{"conformer": "3", "shape": "C1-C2-C3-C4 81°; C4-C5-C6-C7 -64°; C5-C6-C7-O8 87°; C6-C7-C9-C10 -17°; C1-C2-C19-C20 -52°", "relative_energy_kj_per_mol": 2.99}
{"conformer": "4", "shape": "C1-C2-C3-C4 44°; C4-C5-C6-C7 -77°; C5-C6-C7-O8 1°; C6-C7-C9-C10 -4°; C1-C2-C19-C20 179°", "relative_energy_kj_per_mol": 11.76}
{"conformer": "5", "shape": "C1-C2-C3-C4 47°; C4-C5-C6-C7 -76°; C5-C6-C7-O8 2°; C6-C7-C9-C10 0°; C1-C2-C19-C20 -178°", "relative_energy_kj_per_mol": 12.49}

C[C@H]([C@H]1C[C@@]2(CC(=O)c3ccccc3)CCC[C@@H]12)[C@H]1CNCS1

{"conformer": "1", "shape": "C1-C2-C3-C4 60°; C4-C5-C6-C7 -163°; C5-C6-C7-O8 5°; C6-C7-C9-C10 -3°; C1-C2-C19-C20 -67°", "relative_energy_kj_per_mol": 0.00}
{"conformer": "2", "shape": "C1-C2-C3-C4 61°; C4-C5-C6-C7 -165°; C5-C6-C7-O8 -87°; C6-C7-C9-C10 -169°; C1-C2-C19-C20 -64°", "relative_energy_kj_per_mol": 2.46}
{"conformer": "3", "shape": "C1-C2-C3-C4 49°; C4-C5-C6-C7 -159°; C5-C6-C7-O8 -83°; C6-C7-C9-C10 -176°; C1-C2-C19-C20 56°", "relative_energy_kj_per_mol": 11.23}
{"conformer": "4", "shape": "C1-C2-C3-C4 49°; C4-C5-C6-C7 69°; C5-C6-C7-O8 -86°; C6-C7-C9-C10 15°; C1-C2-C19-C20 55°", "relative_energy_kj_per_mol": 11.54}
{"conformer": "5", "shape": "C1-C2-C3-C4 45°; C4-C5-C6-C7 -51°; C5-C6-C7-O8 -4°; C6-C7-C9-C10 -177°; C1-C2-C19-C20 54°", "relative_energy_kj_per_mol": 11.96}